# Computed effects of one substituent (gas phase, 298.15 K, ±0.5 kcal/mol)

## Bond dissociation enthalpy

| substituent | molecule | product | bond dissociation enthalpy (kcal/mol) |
| --- | --- | --- | --- |
| vinyl | C=CCOc1cccc(S)c1 | C=C[CH]Oc1cccc(S)c1 + [H] | 81.9 |
| formyl | O=CCOc1cccc(S)c1 | O=C[CH]Oc1cccc(S)c1 + [H] | 85.0 |
| phenyl | Sc1cccc(OCc2ccccc2)c1 | Sc1cccc(O[CH]c2ccccc2)c1 + [H] | 85.0 |
| ethynyl | C#CCOc1cccc(S)c1 | C#C[CH]Oc1cccc(S)c1 + [H] | 86.5 |
| acetyl | CC(=O)COc1cccc(S)c1 | CC(=O)[CH]Oc1cccc(S)c1 + [H] | 86.8 |
| cyano | N#CCOc1cccc(S)c1 | N#C[CH]Oc1cccc(S)c1 + [H] | 88.8 |
| carboxy | O=C(O)COc1cccc(S)c1 | O=C(O)[CH]Oc1cccc(S)c1 + [H] | 89.0 |
| methoxycarbonyl | COC(=O)COc1cccc(S)c1 | COC(=O)[CH]Oc1cccc(S)c1 + [H] | 89.6 |
| carbamoyl | NC(=O)COc1cccc(S)c1 | NC(=O)[CH]Oc1cccc(S)c1 + [H] | 90.9 |
| methylthio | CSCOc1cccc(S)c1 | CS[CH]Oc1cccc(S)c1 + [H] | 93.2 |
| mercapto | SCOc1cccc(S)c1 | S[CH]Oc1cccc(S)c1 + [H] | 93.9 |
| dimethylamino | CN(C)COc1cccc(S)c1 | CN(C)[CH]Oc1cccc(S)c1 + [H] | 94.1 |
| cyclopropyl | Sc1cccc(OCC2CC2)c1 | Sc1cccc(O[CH]C2CC2)c1 + [H] | 94.7 |
| nitro | O=[N+]([O-])COc1cccc(S)c1 | O=[N+]([O-])[CH]Oc1cccc(S)c1 + [H] | 95.6 |
| methyl | CCOc1cccc(S)c1 | C[CH]Oc1cccc(S)c1 + [H] | 96.2 |
| acetamido | CC(=O)NCOc1cccc(S)c1 | CC(=O)N[CH]Oc1cccc(S)c1 + [H] | 96.5 |
| ethyl | CCCOc1cccc(S)c1 | CC[CH]Oc1cccc(S)c1 + [H] | 96.5 |
| benzyl | Sc1cccc(OCCc2ccccc2)c1 | Sc1cccc(O[CH]Cc2ccccc2)c1 + [H] | 96.7 |
| isopropyl | CC(C)COc1cccc(S)c1 | CC(C)[CH]Oc1cccc(S)c1 + [H] | 96.7 |
| amino | NCOc1cccc(S)c1 | N[CH]Oc1cccc(S)c1 + [H] | 96.8 |
| hydroxy | OCOc1cccc(S)c1 | O[CH]Oc1cccc(S)c1 + [H] | 96.8 |
| chloro | Sc1cccc(OCCl)c1 | Sc1cccc(O[CH]Cl)c1 + [H] | 96.8 |
| aminomethyl | NCCOc1cccc(S)c1 | NC[CH]Oc1cccc(S)c1 + [H] | 96.9 |
| methylsulfonyl | CS(=O)(=O)COc1cccc(S)c1 | CS(=O)(=O)[CH]Oc1cccc(S)c1 + [H] | 97.0 |
| tert-butyl | CC(C)(C)COc1cccc(S)c1 | CC(C)(C)[CH]Oc1cccc(S)c1 + [H] | 97.2 |
| bromo | Sc1cccc(OCBr)c1 | Sc1cccc(O[CH]Br)c1 + [H] | 97.3 |
| hydroxymethyl | OCCOc1cccc(S)c1 | OC[CH]Oc1cccc(S)c1 + [H] | 97.3 |
| trifluoromethyl | FC(F)(F)COc1cccc(S)c1 | FC(F)(F)[CH]Oc1cccc(S)c1 + [H] | 97.4 |
| methoxy | COCOc1cccc(S)c1 | CO[CH]Oc1cccc(S)c1 + [H] | 97.6 |
| H | COc1cccc(S)c1 | [CH2]Oc1cccc(S)c1 + [H] | 97.8 |
| acetoxy | CC(=O)OCOc1cccc(S)c1 | CC(=O)O[CH]Oc1cccc(S)c1 + [H] | 99.3 |
| fluoro | FCOc1cccc(S)c1 | F[CH]Oc1cccc(S)c1 + [H] | 100.1 |

| substituent | molecule | product | bond dissociation enthalpy (kcal/mol) |
| --- | --- | --- | --- |
| 2-oxopropyl | CC(=O)CCCC(O)Cl | CC(=O)CCC[CH]O + [Cl] | 82.6 |
| carboxymethyl | O=C(O)CCCC(O)Cl | O=C(O)CCC[CH]O + [Cl] | 82.8 |
| chloro | OC(Cl)CCCl | O[CH]CCCl + [Cl] | 83.9 |
| fluoromethyl | OC(Cl)CCCF | O[CH]CCCF + [Cl] | 83.9 |
| 4-chlorophenyl | OC(Cl)CCc1ccc(Cl)cc1 | O[CH]CCc1ccc(Cl)cc1 + [Cl] | 84.9 |
| H | CCC(O)Cl | CC[CH]O + [Cl] | 85.1 |

## Proton affinity

| substituent | molecule | product | proton affinity (kcal/mol) |
| --- | --- | --- | --- |
| nitro | O=[N+]([O-])c1cc(Cc2ccccc2)on1 | O=[N+]([O-])c1cc(Cc2ccccc2)o[nH+]1 | 196.5 |
| trifluoromethyl | FC(F)(F)c1cc(Cc2ccccc2)on1 | FC(F)(F)c1cc(Cc2ccccc2)o[nH+]1 | 201.0 |
| carboxy | O=C(O)c1cc(Cc2ccccc2)on1 | O=C(O)c1cc(Cc2ccccc2)o[nH+]1 | 208.1 |
| acetyl | CC(=O)c1cc(Cc2ccccc2)on1 | CC(=O)c1cc(Cc2ccccc2)o[nH+]1 | 208.6 |
| H | c1ccc(Cc2ccno2)cc1 | c1ccc(Cc2cc[nH+]o2)cc1 | 210.6 |
| mercapto | Sc1cc(Cc2ccccc2)on1 | Sc1cc(Cc2ccccc2)o[nH+]1 | 211.3 |
| silyl | [SiH3]c1cc(Cc2ccccc2)on1 | [SiH3]c1cc(Cc2ccccc2)o[nH+]1 | 214.8 |
| vinyl | C=Cc1cc(Cc2ccccc2)on1 | C=Cc1cc(Cc2ccccc2)o[nH+]1 | 215.4 |
| acetoxy | CC(=O)Oc1cc(Cc2ccccc2)on1 | CC(=O)Oc1cc(Cc2ccccc2)o[nH+]1 | 216.8 |
| methoxy | COc1cc(Cc2ccccc2)on1 | COc1cc(Cc2ccccc2)o[nH+]1 | 216.8 |
| hydroxymethyl | OCc1cc(Cc2ccccc2)on1 | OCc1cc(Cc2ccccc2)o[nH+]1 | 217.9 |
| isopropyl | CC(C)c1cc(Cc2ccccc2)on1 | CC(C)c1cc(Cc2ccccc2)o[nH+]1 | 218.6 |
| 2-furyl | c1ccc(Cc2cc(-c3ccco3)no2)cc1 | c1ccc(Cc2cc(-c3ccco3)[nH+]o2)cc1 | 219.1 |
| carboxymethyl | O=C(O)Cc1cc(Cc2ccccc2)on1 | O=C(O)Cc1cc(Cc2ccccc2)o[nH+]1 | 219.4 |
| acetamido | CC(=O)Nc1cc(Cc2ccccc2)on1 | CC(=O)Nc1cc(Cc2ccccc2)o[nH+]1 | 222.9 |